# Conformers (calculated, gas phase, atoms numbered as in the SMILES, hydrogens last, from a machine-learned potential, ±0.1 kcal/mol)

## COC(Cl)(Cc1ccccc1)OC

| conformer | shape | ΔE (kcal/mol) |
| --- | --- | --- |
| 1 | C1-O2-C3-Cl4 64°; O2-C3-C5-C6 -52°; C3-C5-C6-C7 117°; O2-C3-O12-C13 -45° | 0.00 |
| 2 | C1-O2-C3-Cl4 64°; O2-C3-C5-C6 -177°; C3-C5-C6-C7 79°; O2-C3-O12-C13 -50° | 0.62 |
| 3 | C1-O2-C3-Cl4 -68°; O2-C3-C5-C6 -172°; C3-C5-C6-C7 91°; O2-C3-O12-C13 -154° | 1.62 |
| 4 | C1-O2-C3-Cl4 59°; O2-C3-C5-C6 -66°; C3-C5-C6-C7 74°; O2-C3-O12-C13 -60° | 2.62 |

## COC(F)(CC#N)OC

| conformer | shape | ΔE (kcal/mol) |
| --- | --- | --- |
| 1 | C1-O2-C3-F4 62°; O2-C3-C5-C6 -51°; O2-C3-O8-C9 -48° | 0.00 |
| 2 | C1-O2-C3-F4 177°; O2-C3-C5-C6 46°; O2-C3-O8-C9 -57° | 1.06 |
| 3 | C1-O2-C3-F4 53°; O2-C3-C5-C6 -179°; O2-C3-O8-C9 -57° | 1.07 |
| 4 | C1-O2-C3-F4 -61°; O2-C3-C5-C6 -52°; O2-C3-O8-C9 60° | 1.27 |
| 5 | C1-O2-C3-F4 -161°; O2-C3-C5-C6 171°; O2-C3-O8-C9 107° | 8.29 |

17
COC(F)(CC#N)OC conformer 1, 0.00 kcal/mol
C 0.201 -1.133 1.692
O -0.426 -0.169 0.854
C -0.023 -0.155 -0.453
F -0.344 -1.388 -1.019
C 1.477 0.015 -0.676
C 2.009 1.163 0.051
N 2.447 2.051 0.647
O -0.660 0.835 -1.122
C -2.077 0.888 -0.932
H 0.147 -2.127 1.251
H -0.350 -1.118 2.625
H 1.238 -0.861 1.890
H 1.997 -0.887 -0.359
H 1.638 0.145 -1.743
H -2.433 1.625 -1.642
H -2.316 1.196 0.081
H -2.527 -0.079 -1.146

17
COC(F)(CC#N)OC conformer 2, 1.06 kcal/mol
C 0.034 -1.801 0.159
O -0.015 -0.618 0.947
C -0.151 0.547 0.227
F -0.238 1.511 1.190
C -1.402 0.625 -0.645
C -2.603 0.202 0.068
N -3.560 -0.154 0.607
O 0.904 0.810 -0.608
C 2.173 0.876 0.047
H 0.778 -1.716 -0.633
H -0.942 -2.028 -0.272
H 0.311 -2.600 0.838
H -1.510 1.655 -0.977
H -1.265 0.001 -1.525
H 2.901 1.024 -0.742
H 2.201 1.713 0.741
H 2.383 -0.048 0.581

17
COC(F)(CC#N)OC conformer 3, 1.07 kcal/mol
C -1.791 -1.056 -0.771
O -0.589 -1.040 -0.009
C 0.108 0.146 0.018
F -0.765 1.154 0.401
C 0.690 0.529 -1.338
C 1.449 1.774 -1.281
N 2.050 2.761 -1.264
O 1.129 0.052 0.901
C 0.752 -0.299 2.235
H -2.460 -0.257 -0.462
H -2.251 -2.018 -0.574
H -1.585 -0.975 -1.839
H 1.341 -0.279 -1.663
H -0.116 0.646 -2.059
H 1.664 -0.231 2.817
H 0.358 -1.311 2.269
H 0.016 0.404 2.619

17
COC(F)(CC#N)OC conformer 4, 1.27 kcal/mol
C -1.332 -1.550 0.857
O -0.058 -0.906 0.792
C 0.335 -0.546 -0.466
F 0.449 -1.657 -1.260
C 1.745 0.039 -0.365
C 1.878 1.101 0.627
N 1.999 1.948 1.404
O -0.578 0.230 -1.143
C -0.913 1.473 -0.528
H -1.332 -2.457 0.258
H -2.122 -0.886 0.514
H -1.480 -1.794 1.902
H 2.414 -0.775 -0.092
H 2.031 0.411 -1.346
H -1.827 1.803 -1.008
H -1.077 1.352 0.542
H -0.132 2.214 -0.689

## COC(F)(CC(F)F)OC

| conformer | shape | ΔE (kcal/mol) |
| --- | --- | --- |
| 1 | C1-O2-C3-F4 -67°; O2-C3-C5-C6 -65°; C3-C5-C6-F7 -79°; O2-C3-O9-C10 -177° | 0.00 |
| 2 | C1-O2-C3-F4 58°; O2-C3-C5-C6 179°; C3-C5-C6-F7 -82°; O2-C3-O9-C10 -59° | 1.13 |
| 3 | C1-O2-C3-F4 65°; O2-C3-C5-C6 -55°; C3-C5-C6-F7 -77°; O2-C3-O9-C10 175° | 1.25 |
| 4 | C1-O2-C3-F4 57°; O2-C3-C5-C6 -59°; C3-C5-C6-F7 -85°; O2-C3-O9-C10 -53° | 1.67 |
| 5 | C1-O2-C3-F4 -66°; O2-C3-C5-C6 52°; C3-C5-C6-F7 159°; O2-C3-O9-C10 -178° | 1.69 |

19
COC(F)(CC(F)F)OC conformer 1, 0.00 kcal/mol
C 2.371 0.043 0.995
O 1.043 -0.482 1.056
C 0.087 0.290 0.468
F -0.060 1.474 1.189
C -1.235 -0.448 0.578
C -1.247 -1.741 -0.196
F -1.436 -1.500 -1.522
F -2.299 -2.497 0.215
O 0.495 0.615 -0.802
C -0.364 1.484 -1.534
H 2.752 0.008 -0.022
H 2.396 1.064 1.367
H 2.964 -0.598 1.639
H -2.054 0.180 0.235
H -1.388 -0.673 1.630
H -0.338 -2.327 -0.086
H -1.289 0.979 -1.809
H 0.180 1.743 -2.435
H -0.578 2.385 -0.965

19
COC(F)(CC(F)F)OC conformer 2, 1.13 kcal/mol
C 2.456 0.018 -0.800
O 1.104 -0.395 -1.003
C 0.171 0.374 -0.357
F 0.285 1.682 -0.767
C -1.196 -0.126 -0.786
C -2.325 0.630 -0.132
F -2.558 0.154 1.121
F -3.467 0.427 -0.842
O 0.371 0.460 1.007
C 0.367 -0.790 1.689
H 2.623 1.002 -1.233
H 2.704 0.041 0.259
H 3.067 -0.719 -1.309
H -1.300 -1.186 -0.568
H -1.263 0.011 -1.862
H -2.154 1.702 -0.058
H -0.627 -1.232 1.694
H 0.664 -0.569 2.709
H 1.079 -1.482 1.240

19
COC(F)(CC(F)F)OC conformer 3, 1.25 kcal/mol
C -0.633 -1.261 -2.082
O -0.614 -1.122 -0.659
C -0.021 0.012 -0.194
F -0.766 1.116 -0.591
C -0.010 -0.051 1.322
C -1.375 -0.263 1.927
F -2.092 0.887 1.905
F -1.220 -0.605 3.237
O 1.232 0.126 -0.755
C 1.947 1.318 -0.447
H -1.035 -0.366 -2.550
H 0.366 -1.462 -2.459
H -1.285 -2.105 -2.281
H 0.403 0.865 1.737
H 0.623 -0.890 1.603
H -1.958 -1.039 1.438
H 1.338 2.198 -0.636
H 2.811 1.324 -1.103
H 2.288 1.317 0.589

19
COC(F)(CC(F)F)OC conformer 4, 1.67 kcal/mol
C -2.003 -0.828 0.158
O -1.098 0.221 -0.167
C 0.190 -0.164 -0.485
F 0.112 -1.058 -1.551
C 0.929 -0.877 0.629
C 1.041 -0.041 1.880
F 2.114 0.782 1.818
F 1.239 -0.864 2.949
O 0.899 0.930 -0.857
C 0.306 1.721 -1.889
H -1.984 -1.608 -0.601
H -1.779 -1.257 1.135
H -2.987 -0.373 0.188
H 1.926 -1.136 0.280
H 0.398 -1.794 0.871
H 0.160 0.566 2.081
H 0.068 1.105 -2.753
H 1.058 2.454 -2.157
H -0.590 2.219 -1.528

## COC(F)(CNC(C)=O)OC

| conformer | shape | ΔE (kcal/mol) |
| --- | --- | --- |
| 1 | C1-O2-C3-F4 68°; O2-C3-C5-N6 61°; C3-C5-N6-C7 102°; C5-N6-C7-C8 -171°; O2-C3-O10-C11 176° | 0.00 |
| 2 | C1-O2-C3-F4 -58°; O2-C3-C5-N6 61°; C3-C5-N6-C7 -104°; C5-N6-C7-C8 175°; O2-C3-O10-C11 51° | 0.21 |
| 3 | C1-O2-C3-F4 179°; O2-C3-C5-N6 -56°; C3-C5-N6-C7 105°; C5-N6-C7-C8 -176°; O2-C3-O10-C11 55° | 1.09 |
| 4 | C1-O2-C3-F4 -64°; O2-C3-C5-N6 55°; C3-C5-N6-C7 117°; C5-N6-C7-C8 -173°; O2-C3-O10-C11 -176° | 2.28 |
| 5 | C1-O2-C3-F4 -64°; O2-C3-C5-N6 55°; C3-C5-N6-C7 119°; C5-N6-C7-C8 -175°; O2-C3-O10-C11 -178° | 2.29 |

## COC(F)(Cc1ccc(C(F)(F)F)cc1)OC

| conformer | shape | ΔE (kcal/mol) |
| --- | --- | --- |
| 1 | C1-O2-C3-F4 52°; O2-C3-C5-C6 -58°; C3-C5-C6-C7 100°; C8-C9-C10-F11 151°; O2-C3-O16-C17 -49° | 0.00 |
| 2 | C1-O2-C3-F4 -64°; O2-C3-C5-C6 58°; C3-C5-C6-C7 93°; C8-C9-C10-F11 -148°; O2-C3-O16-C17 -175° | 0.26 |
| 3 | C1-O2-C3-F4 -64°; O2-C3-C5-C6 -178°; C3-C5-C6-C7 94°; C8-C9-C10-F11 155°; O2-C3-O16-C17 -143° | 0.77 |
| 4 | C1-O2-C3-F4 -57°; O2-C3-C5-C6 -172°; C3-C5-C6-C7 118°; C8-C9-C10-F11 -29°; O2-C3-O16-C17 61° | 0.97 |
| 5 | C1-O2-C3-F4 169°; O2-C3-C5-C6 66°; C3-C5-C6-C7 68°; C8-C9-C10-F11 146°; O2-C3-O16-C17 57° | 1.85 |

## COC(F)(Cc1ccc(C)cc1)OC

| conformer | shape | ΔE (kcal/mol) |
| --- | --- | --- |
| 1 | C1-O2-C3-F4 -68°; O2-C3-C5-C6 -72°; C3-C5-C6-C7 66°; O2-C3-O13-C14 -178° | 0.00 |
| 2 | C1-O2-C3-F4 58°; O2-C3-C5-C6 -180°; C3-C5-C6-C7 88°; O2-C3-O13-C14 -54° | 0.64 |
| 3 | C1-O2-C3-F4 63°; O2-C3-C5-C6 178°; C3-C5-C6-C7 83°; O2-C3-O13-C14 146° | 0.75 |
| 4 | C1-O2-C3-F4 180°; O2-C3-C5-C6 45°; C3-C5-C6-C7 -119°; O2-C3-O13-C14 -55° | 1.04 |
| 5 | C1-O2-C3-F4 169°; O2-C3-C5-C6 64°; C3-C5-C6-C7 68°; O2-C3-O13-C14 56° | 1.75 |